Electron affinities of radicals (calculated, isolated molecules, 298.15 K, ±0.4 kcal/mol)

radical: anion; electron affinity (kcal/mol)
C=C([O])CC=O: C=C([O-])CC=O; 53.0
C=C(O)[CH]C=O: C=C(O)[CH-]C=O; 51.6
C=C([O])CCC#N: C=C([O-])CCC#N; 54.2
C=C(O)C[CH]C#N: C=C(O)C[CH-]C#N; 48.8
C=C([O])CCCO: C=C([O-])CCCO; 55.0
C=C([O])CCCl: C=C([O-])CCCl; 50.1
C=C([O])CCO: C=C([O-])CCO; 52.6
C=C([O])CCl: C=C([O-])CCl; 51.0